## Heats of reaction, calculated (gas phase, 298.15 K, ±0.5 kcal/mol)

reaction: type; reaction enthalpy (kcal/mol); ΔG (kcal/mol)
O=CC=CC(=O)C=O + hydrogen, [H][H] → O=CC=CC(O)C=O: reverse of the loss of hydrogen from the alcohol; -20.4; -11.0